# Computed bonds broken and formed (gas phase, 298.15 K, bond dissociation enthalpies in kcal/mol, machine-learned potential, ±0.5 kcal/mol)

C=CCCC(S)C=C + C (methane) → C=CCCC(C)C=C + S (hydrogen sulfide)
Broken: C-S in C=CCCC(S)C=C 61.5, C-H in C (methane) 104.7
Formed: C-C in C=CCCC(C)C=C 75.6, S-H in S (hydrogen sulfide) 90.9
ΔH = 166.2 - 166.5 = -0.3 kcal/mol